Enthalpies of homolysis (computed, isolated molecules, 298.15 K, some bonds left out, ±0.4 kcal/mol)

ClC1CCO1

{"bond": "C-H", "radicals_formed": "ClC1[CH]CO1 + [H]", "enthalpy_of_homolysis_kcal_per_mol": 102.1}
{"bond": "C-H", "radicals_formed": "ClC1C[CH]O1 + [H]", "enthalpy_of_homolysis_kcal_per_mol": 97.8}
{"bond": "C-H", "radicals_formed": "Cl[C]1CCO1 + [H]", "enthalpy_of_homolysis_kcal_per_mol": 95.4}
{"bond": "C-Cl", "radicals_formed": "[Cl] + [CH]1CCO1", "enthalpy_of_homolysis_kcal_per_mol": 84.4}

Nc1ncc(F)[nH]1

{"bond": "C-F", "radicals_formed": "Nc1nc[c][nH]1 + [F]", "enthalpy_of_homolysis_kcal_per_mol": 127.3}
{"bond": "C-H", "radicals_formed": "Nc1n[c]c(F)[nH]1 + [H]", "enthalpy_of_homolysis_kcal_per_mol": 119.4}
{"bond": "C-N", "radicals_formed": "[NH2] + Fc1cn[c][nH]1", "enthalpy_of_homolysis_kcal_per_mol": 109.5}
{"bond": "N-H", "radicals_formed": "[NH]c1ncc(F)[nH]1 + [H]", "enthalpy_of_homolysis_kcal_per_mol": 82.7}
{"bond": "N-H", "radicals_formed": "NC1=NC=C(F)[N]1 + [H]", "enthalpy_of_homolysis_kcal_per_mol": 72.1}

O=C(O)COC(=O)O

{"bond": "C-O", "radicals_formed": "O=[C]OCC(=O)O + [OH]", "enthalpy_of_homolysis_kcal_per_mol": 113.0}
{"bond": "O-H", "radicals_formed": "[O]C(=O)COC(=O)O + [H]", "enthalpy_of_homolysis_kcal_per_mol": 111.8}
{"bond": "O-H", "radicals_formed": "[O]C(=O)OCC(=O)O + [H]", "enthalpy_of_homolysis_kcal_per_mol": 111.3}
{"bond": "C-O", "radicals_formed": "O=[C]COC(=O)O + [OH]", "enthalpy_of_homolysis_kcal_per_mol": 109.4}
{"bond": "C-O", "radicals_formed": "[O]CC(=O)O + O=[C]O", "enthalpy_of_homolysis_kcal_per_mol": 102.2}
{"bond": "C-H", "radicals_formed": "O=C(O)[CH]OC(=O)O + [H]", "enthalpy_of_homolysis_kcal_per_mol": 93.7}
{"bond": "C-C", "radicals_formed": "O=[C]O + [CH2]OC(=O)O", "enthalpy_of_homolysis_kcal_per_mol": 89.9}
{"bond": "C-O", "radicals_formed": "[CH2]C(=O)O + [O]C(=O)O", "enthalpy_of_homolysis_kcal_per_mol": 82.9}

NC(=O)CNCBr

{"bond": "N-H", "radicals_formed": "[NH]C(=O)CNCBr + [H]", "enthalpy_of_homolysis_kcal_per_mol": 113.4}
{"bond": "C-N", "radicals_formed": "[NH2] + O=[C]CNCBr", "enthalpy_of_homolysis_kcal_per_mol": 100.3}
{"bond": "N-H", "radicals_formed": "NC(=O)C[N]CBr + [H]", "enthalpy_of_homolysis_kcal_per_mol": 98.4}
{"bond": "C-H", "radicals_formed": "NC(=O)CN[CH]Br + [H]", "enthalpy_of_homolysis_kcal_per_mol": 97.1}
{"bond": "C-H", "radicals_formed": "NC(=O)[CH]NCBr + [H]", "enthalpy_of_homolysis_kcal_per_mol": 88.5}
{"bond": "C-N", "radicals_formed": "[NH]CC(N)=O + [CH2]Br", "enthalpy_of_homolysis_kcal_per_mol": 85.8}
{"bond": "C-N", "radicals_formed": "[CH2]C(N)=O + [NH]CBr", "enthalpy_of_homolysis_kcal_per_mol": 84.4}
{"bond": "C-C", "radicals_formed": "N[C]=O + [CH2]NCBr", "enthalpy_of_homolysis_kcal_per_mol": 81.2}
{"bond": "C-Br", "radicals_formed": "[CH2]NCC(N)=O + [Br]", "enthalpy_of_homolysis_kcal_per_mol": 67.7}

O=[N+]([O-])CNCCO

{"bond": "O-H", "radicals_formed": "[O]CCNC[N+](=O)[O-] + [H]", "enthalpy_of_homolysis_kcal_per_mol": 106.5}
{"bond": "N-H", "radicals_formed": "O=[N+]([O-])C[N]CCO + [H]", "enthalpy_of_homolysis_kcal_per_mol": 101.6}
{"bond": "C-O", "radicals_formed": "[CH2]CNC[N+](=O)[O-] + [OH]", "enthalpy_of_homolysis_kcal_per_mol": 95.6}
{"bond": "C-H", "radicals_formed": "O=[N+]([O-])CN[CH]CO + [H]", "enthalpy_of_homolysis_kcal_per_mol": 95.5}
{"bond": "C-H", "radicals_formed": "O=[N+]([O-])CNC[CH]O + [H]", "enthalpy_of_homolysis_kcal_per_mol": 94.4}
{"bond": "C-N", "radicals_formed": "[NH]C[N+](=O)[O-] + [CH2]CO", "enthalpy_of_homolysis_kcal_per_mol": 87.7}
{"bond": "C-N", "radicals_formed": "[CH2][N+](=O)[O-] + [NH]CCO", "enthalpy_of_homolysis_kcal_per_mol": 87.3}
{"bond": "C-H", "radicals_formed": "O=[N+]([O-])[CH]NCCO + [H]", "enthalpy_of_homolysis_kcal_per_mol": 84.5}
{"bond": "C-C", "radicals_formed": "[CH2]NC[N+](=O)[O-] + [CH2]O", "enthalpy_of_homolysis_kcal_per_mol": 83.0}
{"bond": "C-N", "radicals_formed": "O=[N+][O-] + [CH2]NCCO", "enthalpy_of_homolysis_kcal_per_mol": 57.9}

NCSCC(=O)O

{"bond": "C-O", "radicals_formed": "NCSC[C]=O + [OH]", "enthalpy_of_homolysis_kcal_per_mol": 109.2}
{"bond": "O-H", "radicals_formed": "NCSCC([O])=O + [H]", "enthalpy_of_homolysis_kcal_per_mol": 108.1}
{"bond": "N-H", "radicals_formed": "[NH]CSCC(=O)O + [H]", "enthalpy_of_homolysis_kcal_per_mol": 101.3}
{"bond": "C-H", "radicals_formed": "N[CH]SCC(=O)O + [H]", "enthalpy_of_homolysis_kcal_per_mol": 91.9}
{"bond": "C-H", "radicals_formed": "NCS[CH]C(=O)O + [H]", "enthalpy_of_homolysis_kcal_per_mol": 86.6}
{"bond": "C-C", "radicals_formed": "[CH2]SCN + O=[C]O", "enthalpy_of_homolysis_kcal_per_mol": 84.3}
{"bond": "C-N", "radicals_formed": "[NH2] + [CH2]SCC(=O)O", "enthalpy_of_homolysis_kcal_per_mol": 81.4}
{"bond": "C-S", "radicals_formed": "[CH2]N + O=C(O)C[S]", "enthalpy_of_homolysis_kcal_per_mol": 70.4}
{"bond": "C-S", "radicals_formed": "NC[S] + [CH2]C(=O)O", "enthalpy_of_homolysis_kcal_per_mol": 69.4}

SC=CC=NCl

{"bond": "C-H", "radicals_formed": "S[C]=CC=NCl + [H]", "enthalpy_of_homolysis_kcal_per_mol": 106.2}
{"bond": "C-H", "radicals_formed": "SC=[C]C=NCl + [H]", "enthalpy_of_homolysis_kcal_per_mol": 106.0}
{"bond": "C-S", "radicals_formed": "[SH] + [CH]=CC=NCl", "enthalpy_of_homolysis_kcal_per_mol": 88.7}
{"bond": "S-H", "radicals_formed": "[S]C=CC=NCl + [H]", "enthalpy_of_homolysis_kcal_per_mol": 80.8}
{"bond": "Cl-N", "radicals_formed": "[N]=CC=CS + [Cl]", "enthalpy_of_homolysis_kcal_per_mol": 54.7}